**Computed conformers (gas phase, atoms numbered as in the SMILES, hydrogens last, ±0.4 kJ/mol)**

N[C@@H](Cc1ccc(Cl)cc1)[C@H]1CO1

conformer: shape | energy above the lowest (kJ/mol)
1: H14-N1-C2-C3 -178°; N1-C2-C3-C4 -64°; C2-C3-C4-C5 96°; N1-C2-C11-C12 -29° | 0.00
2: H14-N1-C2-C3 175°; N1-C2-C3-C4 -64°; C2-C3-C4-C5 99°; N1-C2-C11-C12 97° | 1.99
3: H14-N1-C2-C3 -64°; N1-C2-C3-C4 63°; C2-C3-C4-C5 -90°; N1-C2-C11-C12 100° | 2.40
4: H14-N1-C2-C3 -58°; N1-C2-C3-C4 60°; C2-C3-C4-C5 -91°; N1-C2-C11-C12 -30° | 2.49
5: H14-N1-C2-C3 -177°; N1-C2-C3-C4 -177°; C2-C3-C4-C5 75°; N1-C2-C11-C12 -30° | 3.87

C=Cc1cccc(C(N)=O)n1

1: C1-C2-C3-C4 180°; C6-C7-C8-N9 180°; C7-C8-N9-H18 1° | 0.00
2: C1-C2-C3-C4 -4°; C6-C7-C8-N9 -179°; C7-C8-N9-H18 0° | 1.77